## Heats of reaction (calculated, isolated molecules, 298.15 K, machine-learned potential, ±0.7 kcal/mol)

| reaction | type | reaction enthalpy (kcal/mol) |
| --- | --- | --- |
| CS(=O)(=O)c1cscc1S + O[N+](=O)[O-] ⇌ CS(=O)(=O)c1c(S)csc1[N+](=O)[O-] + O | nitration of the aromatic ring with nitric acid | -15.9 |
| CSc1ccsc1 + ClCl ⇌ ClCSc1ccsc1 + Cl | chlorination of a saturated carbon | -27.4 |
| CSc1cscc1-c1ccccc1 + ClCl ⇌ CSc1cscc1-c1ccccc1Cl + Cl | chlorination of the aromatic ring | -28.5 |
| CSc1cscc1C + OO ⇌ Cc1cscc1S(C)=O + O | oxidation of the sulfur atom with hydrogen peroxide | -50.1 |
| CSc1cscc1C(=O)O + O[N+](=O)[O-] ⇌ CSc1c(C(=O)O)csc1[N+](=O)[O-] + O | nitration of the aromatic ring with nitric acid | -21.6 |
| CSc1cscc1C(C)(C)C + ClCl ⇌ CC(C)(C)c1cscc1SCCl + Cl | chlorination of a saturated carbon | -27.5 |
| CSc1cscc1C(C)=O + O ⇌ CSc1cscc1C(C)(O)O | hydration of the carbonyl group | -3.8 |
| CSc1cscc1C(N)=O + ClCl ⇌ NC(=O)c1cscc1SCCl + Cl | chlorination of a saturated carbon | -26.4 |
| CSc1cscc1CN + ClCl ⇌ NCc1cscc1SCCl + Cl | chlorination of a saturated carbon | -27.2 |
| CSc1cscc1CO + ClCl ⇌ OCc1cscc1SCCl + Cl | chlorination of a saturated carbon | -27.0 |
| CSc1cscc1Cl + ClCl ⇌ ClCSc1cscc1Cl + Cl | chlorination of a saturated carbon | -27.2 |
| CSc1cscc1F + O[N+](=O)[O-] ⇌ CSc1c(F)csc1[N+](=O)[O-] + O | nitration of the aromatic ring with nitric acid | -24.0 |